## Computed conformers (gas phase, atoms numbered as in the SMILES, hydrogens last, ±0.4 kJ/mol)

### CO[C@@H]1C[C@@H](C(F)F)C[C@@H]2CSC[C@H]2[C@]1(Br)C(F)(F)F

conformer	shape	relative energy (kJ/mol)
1	C1-O2-C3-C4 -80°; C4-C5-C6-F7 71°; C14-C15-C17-F18 -167°	0.00
2	C1-O2-C3-C4 -95°; C4-C5-C6-F7 66°; C14-C15-C17-F18 72°	0.32
3	C1-O2-C3-C4 -146°; C4-C5-C6-F7 69°; C14-C15-C17-F18 54°	21.20
4	C1-O2-C3-C4 -147°; C4-C5-C6-F7 -174°; C14-C15-C17-F18 53°	23.10

### CO[C@@H]1C[C@@H](C(F)F)C[C@H]2CSC[C@H]2[C@@]1(Br)C(F)(F)F

conformer	shape	relative energy (kJ/mol)
1	C1-O2-C3-C4 -84°; C4-C5-C6-F7 57°; C14-C15-C17-F18 -39°	0.00
2	C1-O2-C3-C4 -89°; C4-C5-C6-F7 -54°; C14-C15-C17-F18 -39°	4.58
3	C1-O2-C3-C4 -91°; C4-C5-C6-F7 62°; C14-C15-C17-F18 175°	10.51
4	C1-O2-C3-C4 47°; C4-C5-C6-F7 -170°; C14-C15-C17-F18 -44°	11.25
5	C1-O2-C3-C4 53°; C4-C5-C6-F7 -178°; C14-C15-C17-F18 -162°	14.28

### CO[C@@H]1C[C@@H](C(F)F)S[C@@H]1C

conformer	shape	relative energy (kJ/mol)
1	C1-O2-C3-C4 -78°; C4-C5-C6-F7 -178°	0.00
2	C1-O2-C3-C4 -166°; C4-C5-C6-F7 47°	1.10
3	C1-O2-C3-C4 -75°; C4-C5-C6-F7 46°	3.00
4	C1-O2-C3-C4 -140°; C4-C5-C6-F7 -179°	3.80
5	C1-O2-C3-C4 -80°; C4-C5-C6-F7 58°	7.33

### CO[C@@H]1C[C@@H](C(F)F)S[C@H]1C

conformer	shape	relative energy (kJ/mol)
1	C1-O2-C3-C4 -165°; C4-C5-C6-F7 -180°	0.00
2	C1-O2-C3-C4 -76°; C4-C5-C6-F7 -70°	0.08
3	C1-O2-C3-C4 -77°; C4-C5-C6-F7 -62°	1.32
4	C1-O2-C3-C4 -76°; C4-C5-C6-F7 175°	5.19
5	C1-O2-C3-C4 -167°; C4-C5-C6-F7 177°	5.87

### CO[C@@H]1C[C@H](C(F)F)S[C@@H]1C

conformer	shape	relative energy (kJ/mol)
1	C1-O2-C3-C4 -75°; C4-C5-C6-F7 55°	0.00
2	C1-O2-C3-C4 -169°; C4-C5-C6-F7 61°	3.55
3	C1-O2-C3-C4 -169°; C4-C5-C6-F7 -53°	5.65
4	C1-O2-C3-C4 -74°; C4-C5-C6-F7 61°	6.16

### CO[C@@H]1C[C@H](C(F)F)S[C@H]1C

conformer	shape	relative energy (kJ/mol)
1	C1-O2-C3-C4 -164°; C4-C5-C6-F7 61°	0.00
2	C1-O2-C3-C4 -74°; C4-C5-C6-F7 61°	2.64
3	C1-O2-C3-C4 -70°; C4-C5-C6-F7 -54°	5.80
4	C1-O2-C3-C4 -133°; C4-C5-C6-F7 61°	7.86
5	C1-O2-C3-C4 -74°; C4-C5-C6-F7 -180°	9.92